# Vibrations, calculated (gas phase, harmonic)

## COCBCCC(=O)O, C5H11BO3

Frequencies (harmonic, cm-1): 26, 40, 65, 70, 100, 185, 192, 239, 261, 346, 422, 507, 550, 608, 615, 626, 745, 810, 842, 896, 986, 1025, 1032, 1049, 1120, 1144, 1178, 1186, 1226, 1232, 1252, 1283, 1314, 1353, 1383, 1396, 1426, 1445, 1484, 1488, 1500, 1515, 1817, 2594, 2929, 2951, 2992, 2994, 3047, 3059, 3071, 3133, 3138, 3773
Zero-point energy: 102.4 kcal/mol
Entropy at 298.15 K (vibrations below 60 cm^-1 counted as 60): 441.7 J/(mol K)
Rotational constants (GHz): 3.752, 0.541, 0.518

## CS(=O)(=O)[C@H]1CC[C@H](Br)[C@H](C(=O)O)C1, C8H13BrO4S

Frequencies (harmonic, cm-1): 40, 56, 72, 85, 109, 130, 176, 191, 230, 248, 290, 310, 334, 343, 394, 425, 469, 487, 495, 518, 583, 608, 642, 648, 723, 761, 777, 800, 866, 924, 948, 958, 969, 973, 1030, 1054, 1069, 1093, 1155, 1164, 1178, 1183, 1200, 1238, 1266, 1286, 1324, 1331, 1342, 1349, 1354, 1364, 1380, 1392, 1402, 1425, 1460, 1464, 1485, 1486, 1496, 1815, 3043, 3046, 3054, 3062, 3064, 3070, 3108, 3114, 3117, 3145, 3168, 3181, 3773
Zero-point energy: 134.8 kcal/mol
Entropy at 298.15 K (vibrations below 60 cm^-1 counted as 60): 506.6 J/(mol K)
Rotational constants (GHz): 0.797, 0.311, 0.258